Conformers, computed (isolated molecules, atoms numbered as in the SMILES, hydrogens last, machine-learned potential, ±0.1 kcal/mol):

**C(=N/c1csc2c1OCCCCC2)/[C@@H]1C[C@H]2CNCO[C@@H]2C1**

conformer  shape                                                                                energy above the lowest (kcal/mol)
1          C1-N2-C3-C4 120°; N2-C1-C14-C15 -121°; C15 on C16 equatorial; C22 on C21 equatorial  0.00
2          C1-N2-C3-C4 121°; N2-C1-C14-C15 -121°; C15 on C16 equatorial; C22 on C21 equatorial  1.41
3          C1-N2-C3-C4 -96°; N2-C1-C14-C15 51°; C15 on C16 equatorial; C22 on C21 equatorial    2.40
4          C1-N2-C3-C4 -96°; N2-C1-C14-C15 50°; C15 on C16 equatorial; C22 on C21 equatorial    2.41
5          C1-N2-C3-C4 118°; N2-C1-C14-C15 -122°; C15 on C16 equatorial; C22 on C21 equatorial  2.44

**C(=N\c1csc2c1OCCCCC2)/[C@@H]1C[C@@H]2CNCO[C@@H]2C1**

conformer  shape                                                                           energy above the lowest (kcal/mol)
1          C1-N2-C3-C4 42°; N2-C1-C14-C15 114°; C15 on C16 equatorial; C22 on C21 axial    0.00
2          C1-N2-C3-C4 45°; N2-C1-C14-C15 -119°; C15 on C16 equatorial; C22 on C21 axial   0.42
3          C1-N2-C3-C4 129°; N2-C1-C14-C15 -16°; C15 on C16 equatorial; C22 on C21 axial   1.67
4          C1-N2-C3-C4 141°; N2-C1-C14-C15 -119°; C15 on C16 equatorial; C22 on C21 axial  2.10
5          C1-N2-C3-C4 -144°; N2-C1-C14-C15 9°; C15 on C16 equatorial; C22 on C21 axial    3.37

**CC(C)[C@@H]1CC[C@@H]2CCC[C@@]2(CO)O1**

conformer  shape                                                                                                                                                                       energy above the lowest (kcal/mol)
1          C1-C2-C4-C5 -58°; C10-C11-C12-O13 73°; C11-C12-O13-H36 44°; hydrogen bond O13-H···O14 2.14 Å                                                                                0.00
2          C1-C2-C4-C5 -173°; C10-C11-C12-O13 72°; C11-C12-O13-H36 44°; hydrogen bond O13-H···O14 2.15 Å                                                                               0.12
3          C1-C2-C4-C5 54°; C10-C11-C12-O13 72°; C11-C12-O13-H36 42°; hydrogen bond O13-H···O14 2.14 Å                                                                                 0.26
4          C1-C2-C4-C5 -170°; C10-C11-C12-O13 175°; C11-C12-O13-H36 -57°                                                                                                               1.60
5          C1-C2-C4-C5 -46°; C10-C11-C12-O13 74°; C11-C12-O13-H36 36°; C2 on C4 axial; C8 on C7 equatorial; C10 on C11 equatorial; C12 on C11 axial; hydrogen bond O13-H···O14 2.19 Å  2.55

**N#Cc1cc(CCO)[nH]n1**

conformer  shape                                                                                  energy above the lowest (kcal/mol)
1          C4-C5-C6-C7 132°; C5-C6-C7-O8 65°; C6-C7-O8-H16 -179°; hydrogen bond N9-H···O8 2.19 Å  0.00
2          C4-C5-C6-C7 143°; C5-C6-C7-O8 63°; C6-C7-O8-H16 76°; hydrogen bond N9-H···O8 2.14 Å    0.67
3          C4-C5-C6-C7 85°; C5-C6-C7-O8 -63°; C6-C7-O8-H16 65°                                    2.68
4          C4-C5-C6-C7 56°; C5-C6-C7-O8 -68°; C6-C7-O8-H16 174°                                   3.31
5          C4-C5-C6-C7 83°; C5-C6-C7-O8 178°; C6-C7-O8-H16 178°                                   3.37